Bond dissociation enthalpy by substituent, calculated (isolated molecules, 298.15 K, machine-learned potential, ±2 kJ/mol):

substituent	molecule	product	bond dissociation enthalpy (kJ/mol)
hydroxy	O=[N+]([O-])c1cnc(O)cn1	O=[N+]([O-])c1[c]nc(O)cn1 + [H]	463
dimethylamino	CN(C)c1cnc([N+](=O)[O-])cn1	CN(C)c1cnc([N+](=O)[O-])[c]n1 + [H]	455
methoxy	COc1cnc([N+](=O)[O-])cn1	COc1cnc([N+](=O)[O-])[c]n1 + [H]	461
carboxy	O=C(O)c1cnc([N+](=O)[O-])cn1	O=C(O)c1cnc([N+](=O)[O-])[c]n1 + [H]	466
cyclopropyl	O=[N+]([O-])c1cnc(C2CC2)cn1	O=[N+]([O-])c1[c]nc(C2CC2)cn1 + [H]	457
acetamido	CC(=O)Nc1cnc([N+](=O)[O-])cn1	CC(=O)Nc1cnc([N+](=O)[O-])[c]n1 + [H]	460
ethyl	CCc1cnc([N+](=O)[O-])cn1	CCc1cnc([N+](=O)[O-])[c]n1 + [H]	456
fluoro	O=[N+]([O-])c1cnc(F)cn1	O=[N+]([O-])c1[c]nc(F)cn1 + [H]	464